## Computed heats of reaction (isolated molecules, 298.15 K, ±0.6 kcal/mol)

reaction: type, ΔH (kcal/mol), Gibbs energy of reaction (kcal/mol)
- CSCSCC#N + O = CSCSCC(N)=O: addition of water to the C≡N bond, -18.8, -7.4
- CSCSCC#N + ClCl = N#CCSCSCCl + Cl: chlorination of a saturated carbon, -25.6, -24.7
- CSCSCC(=O)O + C = CC(=O)O + CSCSC: exchange of groups with methane, 1.2, -1.5
- CSCSCC(=O)O + CO = COC(=O)CSCSC + O: esterification with methanol, -5.6, -4.2